**Computed geometry (isolated molecules, Å, at the energy minimum)**

31
C11H18OS
H -0.058 0.925 1.315
H 3.400 -0.737 0.281
H -3.473 -1.260 -0.165
H 1.598 2.588 0.549
H -2.127 0.920 0.294
C -2.522 1.457 -1.746
H -3.148 -2.017 -1.734
H 2.247 1.100 2.423
C 1.526 -1.286 1.173
H 1.136 -0.792 -0.876
C -0.726 -1.393 -0.005
C 0.628 -0.694 0.091
S -3.884 0.270 -2.002
C -1.648 0.813 -0.692
H 1.025 -1.191 2.142
C -3.028 -1.109 -1.148
H -1.223 -1.359 0.971
O -0.370 1.409 -0.659
C 2.685 0.929 1.436
H 3.649 1.438 1.427
H 3.495 -0.990 2.015
H 1.662 -2.354 0.992
C 0.443 0.801 0.341
H -2.929 2.412 -1.426
H -1.107 -0.746 -2.016
C 1.771 1.526 0.370
H -1.953 1.593 -2.664
C 2.872 -0.571 1.225
H 2.233 1.433 -0.616
H -0.594 -2.446 -0.264
C -1.581 -0.670 -1.032
SMILES: C1CC[C@H]2O[C@H]3CSC[C@@H]3C[C@@H]2C1

37
C13H22OS
H -3.033 -0.343 0.481
H 1.129 1.610 -0.092
O 0.893 -0.425 0.082
C 1.187 -2.382 2.352
H -0.651 -2.664 3.434
C -1.092 -2.369 1.344
H 1.624 -2.688 1.399
C 0.669 2.296 -3.299
C -0.455 0.988 -1.407
H -2.502 1.376 -0.989
C -0.393 2.292 -2.205
C 0.268 -0.245 1.358
C -1.988 -0.348 0.166
S 2.237 0.497 -1.891
C -0.227 -2.936 2.462
H -1.607 -0.513 2.282
H 0.197 0.830 1.552
H -1.919 -1.085 -0.639
H -0.218 -4.026 2.413
H 2.328 2.888 -2.050
H -0.204 3.121 -1.514
H 0.775 -0.555 3.404
C -1.635 1.016 -0.429
H -1.373 2.476 -2.649
H -2.111 -2.758 1.402
H -1.459 1.758 0.356
H 2.813 2.072 -3.534
H 0.639 3.250 -3.830
C -1.137 -0.841 1.347
H 2.160 -0.443 2.320
H -0.611 0.156 -2.102
C 1.159 -0.862 2.426
H 1.824 -2.781 3.142
C 0.878 0.736 -0.711
H 0.451 1.510 -4.024
C 2.066 2.083 -2.741
H -0.681 -2.693 0.383
SMILES: C1CC[C@H]2O[C@H]3SCCC[C@@H]3CC[C@H]2C1

37
C13H22OS
H 4.010 1.077 -1.024
H 2.089 2.019 -2.260
H 4.487 -1.344 -1.061
C -0.818 1.752 0.579
H 0.002 2.469 -1.262
H 4.039 0.513 -2.687
H 3.102 -0.548 0.841
H -3.133 0.349 -0.188
C 1.238 -0.586 -0.190
H 2.576 -2.156 0.358
C -0.124 1.503 -0.765
H -0.064 2.137 1.268
H -0.752 0.904 -1.433
H -1.555 2.548 0.457
H 3.046 -1.639 -2.016
H -4.838 -0.528 1.382
H -3.793 -2.713 1.954
H -3.457 1.487 1.107
H -1.431 0.647 2.319
C -3.781 -0.566 1.654
C 3.486 0.447 -1.749
O 0.513 -0.767 1.023
S -1.513 -2.160 1.831
C -1.527 0.553 1.235
H 1.801 1.429 0.144
H -3.372 -2.215 0.318
C -3.018 0.511 0.891
C 1.263 0.873 -0.635
C 2.640 -1.118 0.030
C 3.471 -0.992 -1.243
C -3.253 -1.965 1.375
H 0.753 -1.183 -0.975
C -0.881 -0.768 0.845
C 2.068 0.978 -1.930
H -3.711 -0.368 2.725
H -1.122 -0.991 -0.202
H 1.560 0.409 -2.716
SMILES: C1CC[C@H]2O[C@H]3SCCC[C@@H]3CC[C@@H]2C1

20
C7H12O
C 0.379 0.848 1.456
C -1.452 0.770 -0.242
H -0.316 0.429 2.190
H -1.946 1.287 -1.068
H -2.225 0.533 0.495
H 0.007 -2.105 0.553
H 0.301 2.017 -0.342
C -0.899 -0.535 -0.755
C 0.776 -1.458 -1.456
H -0.871 2.518 0.868
H 1.067 1.495 2.001
O -0.092 -0.416 -1.955
C 0.272 -1.222 -0.027
C 1.163 -0.265 0.769
H 0.495 -2.429 -1.871
H 1.872 0.209 0.085
H -1.713 -1.243 -0.947
C -0.395 1.648 0.415
H 1.753 -0.831 1.491
H 1.825 -1.251 -1.660
SMILES: C1CC[C@H]2OC[C@H]2C1

41
C14H25NO
H 2.846 -1.439 -0.404
C -1.541 -2.910 1.692
N 2.461 0.932 -1.524
H -1.939 -3.870 2.023
H -2.797 0.315 1.876
H -0.637 2.243 -2.026
H 3.638 2.624 -1.696
H 1.393 3.483 -2.181
C -1.192 -3.046 0.212
C -0.766 -0.115 1.308
H 0.089 -0.630 1.747
C 1.506 0.223 -0.681
H -0.162 3.851 -0.200
C -0.456 1.903 -1.003
H -0.070 0.081 -2.075
H -0.628 -3.965 0.048
H 1.684 0.544 0.349
C -0.843 -0.492 -0.176
C 1.683 3.315 -1.139
H -3.300 -1.838 1.124
C -0.382 -1.932 -0.430
H 3.170 2.200 -0.064
H 2.088 4.263 -0.773
C 1.837 -1.264 -0.770
C 0.438 2.948 -0.334
C -2.020 -0.413 2.125
H -1.432 1.918 -0.512
H 2.139 0.941 -2.484
H -1.877 -0.396 -0.526
H -0.639 -2.732 2.281
H -3.165 -2.075 2.845
H 1.798 -1.565 -1.828
C 2.800 2.279 -1.089
H -0.555 0.952 1.402
H -0.411 -2.098 -1.518
C 0.033 0.437 -1.041
H 0.731 2.628 0.670
O 0.968 -2.080 -0.008
H -1.776 -0.251 3.178
H -2.126 -3.143 -0.349
C -2.588 -1.825 1.953
SMILES: C1CC[C@H]2[C@H]3CCCCN[C@@H]3CO[C@H]2CC1

41
C14H25NO
C -2.008 2.147 2.868
H -0.274 1.532 -2.018
C -2.048 2.203 1.340
H -0.890 -2.237 1.335
C -1.093 1.062 3.431
H -2.743 1.447 0.972
C -0.371 0.517 0.378
H 0.748 -2.237 2.027
H -0.696 2.521 -0.297
C 0.386 0.663 -2.035
C 0.087 -1.754 1.296
H 2.237 -2.809 -3.240
C 1.534 -2.260 -2.609
O 0.581 -1.960 -0.011
H 0.863 0.109 2.064
H 1.253 0.966 -2.629
H -0.912 -1.075 -2.057
H 3.082 -2.197 -1.143
H -0.064 1.439 3.486
H 1.551 1.161 -0.317
C 0.825 0.386 -0.592
H -1.398 0.839 4.454
H 0.110 2.430 1.248
H 2.230 -0.842 0.464
H -1.673 3.109 3.263
H 0.090 -2.061 -4.169
C 0.652 -1.401 -3.505
H 2.898 -0.682 -2.005
C 1.533 -0.966 -0.376
C 2.341 -1.507 -1.552
C -0.084 -0.276 1.648
H -3.023 1.992 3.236
H -2.457 3.171 1.046
H -1.054 -0.963 3.282
H 0.921 -3.004 -2.101
C -0.697 1.986 0.654
H -1.016 -0.067 -3.487
H -1.249 0.059 -0.093
N -1.139 -0.175 2.652
H 1.283 -0.779 -4.148
C -0.318 -0.488 -2.761
SMILES: C1CC[C@H]2[C@@H]3CCCCN[C@H]3CO[C@H]2CC1